# Reaction thermochemistry, computed (isolated molecules, 298.15 K, ±2 to 5 kJ/mol)

reaction: reaction enthalpy (kJ/mol) | Gibbs energy of reaction (kJ/mol)
NCc1ccncc1C(=O)O + CN -> CNC(=O)c1cnccc1CN + O: -34 | -32
NCc1ccncc1C(=O)O + ClCl -> NC(Cl)c1ccncc1C(=O)O + Cl: -132 | -131
NCc1ccncc1C(=O)O + O[N+](=O)[O-] -> NCc1ccnc([N+](=O)[O-])c1C(=O)O + O: -98 | -95
NCc1ccncc1C(=O)O + C -> CN + Cc1ccncc1C(=O)O: 18 | 6
NCc1ccncc1C(=O)O -> NCc1ccncc1 + O=C=O: -21 | -72
NCc1ccncc1C(=O)O + ClCl -> NCc1ccnc(Cl)c1C(=O)O + Cl: -109 | -111
NCc1ccncc1C(=O)O + ClCl -> NCc1c(Cl)cncc1C(=O)O + Cl: -116 | -113
NCc1ccncc1C(=O)O + C -> Cc1cnccc1CN + O=CO: 39 | 24
NCc1ccco1 + O[N+](=O)[O-] -> NCc1cc([N+](=O)[O-])co1 + O: -115 | -110
NCc1ccco1 + O[N+](=O)[O-] -> NCc1occc1[N+](=O)[O-] + O: -120 | -113
NCc1ccco1 + ClCl -> NCc1cc(Cl)co1 + Cl: -109 | -108
NCc1ccco1 + C -> CN + Cc1ccco1: 16 | 8
NCc1ccco1 + ClCl -> NC(Cl)c1ccco1 + Cl: -137 | -134
NCc1ccco1 + ClCl -> NCc1occc1Cl + Cl: -112 | -110
CS(=O)(=O)c1cccc(S)c1O + ClCl -> CS(=O)(=O)c1ccc(Cl)c(S)c1O + Cl: -120 | -117
CS(=O)(=O)c1cccc(S)c1O + O[N+](=O)[O-] -> CS(=O)(=O)c1cc([N+](=O)[O-])cc(S)c1O + O: -120 | -114
CS(=O)(=O)c1cccc(S)c1O + O[N+](=O)[O-] -> CS(=O)(=O)c1c([N+](=O)[O-])ccc(S)c1O + O: -92 | -85
CS(=O)(=O)c1cccc(S)c1O + ClCl -> CS(=O)(=O)c1c(Cl)ccc(S)c1O + Cl: -101 | -98
CS(=O)(=O)c1cccc(S)c1O + ClCl -> O=S(=O)(CCl)c1cccc(S)c1O + Cl: -96 | -93
CC1CC(=O)N(C(=O)O)C1 + CN -> CNC(=O)N1CC(C)CC1=O + O: -35 | -34
CC1CC(=O)N(C(=O)O)C1 + CO -> COC(=O)N1CC(C)CC1=O + O: 7 | 9
CC1CC(=O)N(C(=O)O)C1 + ClCl -> CC1CC(=O)N(C(=O)O)C1Cl + Cl: -125 | -121
CC1CC(=O)N(C(=O)O)C1 + ClCl -> CC1(Cl)CC(=O)N(C(=O)O)C1 + Cl: -127 | -124
NC(=O)C1c2c(N)cccc2CC1C=Nc1nnncc1O + C -> CC1c2c(N)cccc2CC1C=Nc1nnncc1O + NC=O: 46 | 34
NC(=O)C1c2c(N)cccc2CC1C=Nc1nnncc1O + ClCl -> NC(=O)C1c2c(N)ccc(Cl)c2CC1C=Nc1nnncc1O + Cl: -123 | -120
NC(=O)C1c2c(N)cccc2CC1C=Nc1nnncc1O + ClCl -> NC(=O)C1c2c(N)cccc2CC1C=Nc1nnnc(Cl)c1O + Cl: -115 | -110
NC(=O)C1c2c(N)cccc2CC1C=Nc1nnncc1O + [H][H] -> NC(=O)C1c2c(N)cccc2CC1CNc1nnncc1O: -100 | -59
NC(=O)C1c2c(N)cccc2CC1C=Nc1nnncc1O + O[N+](=O)[O-] -> NC(=O)C1c2c(ccc([N+](=O)[O-])c2N)CC1C=Nc1nnncc1O + O: -131 | -124
NC(=O)C1c2c(N)cccc2CC1C=Nc1nnncc1O + O -> N + Nc1cccc2c1C(C(=O)O)C(C=Nc1nnncc1O)C2: 16 | 16
NC(=O)C1c2c(N)cccc2CC1C=Nc1nnncc1O + ClCl -> NC(=O)C1(Cl)c2c(N)cccc2CC1C=Nc1nnncc1O + Cl: -118 | -112
NC(=O)C1c2c(N)cccc2CC1C=Nc1nnncc1O + O[N+](=O)[O-] -> NC(=O)C1c2c(N)ccc([N+](=O)[O-])c2CC1C=Nc1nnncc1O + O: -128 | -122
N#CC1CCCC1=O + NO -> N#CC1CCCC1=NO + O: -46 | -39
N#CC1CCCC1=O + ClCl -> N#CC1(Cl)CCCC1=O + Cl: -101 | -99
N#CC1CCCC1=O + [H][H] -> N#CC1CCCC1O: -68 | -32
N#CC1CCCC1=O + C -> C#N + CC1CCCC1=O: 24 | 23
N#CC1CCCC1=O + C#N -> N#CC1CCCC1(O)C#N: -46 | 0
N#CC1CCCC1=O + O -> N#CC1CCCC1(O)O: -28 | 19
N#CC1CCCC1=O + CO -> COC1(O)CCCC1C#N: -46 | 8
N#CC1CCCC1=O + O -> NC(=O)C1CCCC1=O: -95 | -45
CN(C)N1CCCCC1 + ClCl -> CN(CCl)N1CCCCC1 + Cl: -143 | -142
CN(C)N1CCCCC1 + ClCl -> CN(C)N1CCCCC1Cl + Cl: -152 | -149
O=Cc1cnco1 + ClCl -> O=Cc1ocnc1Cl + Cl: -109 | -107
O=Cc1cnco1 + OO -> O=C(O)c1cnco1 + O: -361 | -356
O=Cc1cnco1 + O[N+](=O)[O-] -> O=Cc1ocnc1[N+](=O)[O-] + O: -90 | -85
O=Cc1cnco1 + CN -> CN=Cc1cnco1 + O: -27 | -22
O=Cc1cnco1 + NO -> ON=Cc1cnco1 + O: -63 | -56
O=Cc1cnco1 + [H][H] -> OCc1cnco1: -70 | -35
O=Cc1cnco1 + O[N+](=O)[O-] -> O=Cc1cnc([N+](=O)[O-])o1 + O: -72 | -68
O=Cc1cnco1 + CO -> COC(O)c1cnco1: -37 | 15
CC(=O)CB[Si](C)(C)C + NO -> CC(CB[Si](C)(C)C)=NO + O: -39 | -34
CC(=O)CB[Si](C)(C)C + ClCl -> CC(=O)C(Cl)B[Si](C)(C)C + Cl: -123 | -120
CC(=O)CB[Si](C)(C)C + C -> CC + C[Si](C)(C)BCC=O: 41 | 36
CC(=O)CB[Si](C)(C)C + ClCl -> C[Si](C)(C)BCC(=O)CCl + Cl: -120 | -116
CC(=O)CB[Si](C)(C)C + O -> CC(O)(O)CB[Si](C)(C)C: -19 | 31
CC(=O)CB[Si](C)(C)C + [H][H] -> CC(O)CB[Si](C)(C)C: -49 | -13
CC(=O)CB[Si](C)(C)C + C -> CC=O + CCB[Si](C)(C)C: 53 | 41
CC(=O)OCNC(=O)C(N)C(=O)O + O -> CC(=O)O + NC(C(=O)O)C(=O)NCO: 10 | 3
CC(=O)OCNC(=O)C(N)C(=O)O + C -> CC(=O)OCNC=O + CC(N)C(=O)O: 48 | 33
CC(=O)OCNC(=O)C(N)C(=O)O + CO -> COC(=O)C(N)C(=O)NCOC(C)=O + O: -6 | -4
CC(=O)OCNC(=O)C(N)C(=O)O -> CC(=O)OCNC(=O)CN + O=C=O: -13 | -64
CC(=O)OCNC(=O)C(N)C(=O)O + ClCl -> CC(=O)OCNC(=O)C(N)(Cl)C(=O)O + Cl: -111 | -107
CC(=O)OCNC(=O)C(N)C(=O)O + O -> CC(=O)OCN + NC(C(=O)O)C(=O)O: 34 | 26
CC(=O)OCNC(=O)C(N)C(=O)O + ClCl -> CC(=O)OC(Cl)NC(=O)C(N)C(=O)O + Cl: -106 | -104
CC(=O)OCNC(=O)C(N)C(=O)O + C -> CC(=O)NCOC(C)=O + NCC(=O)O: 31 | 11
CC(C)(C)c1c(Cl)cccc1C(F)(F)F + C -> Cc1cccc(Cl)c1C(C)(C)C + FC(F)F: 3 | -7
CC(C)(C)c1c(Cl)cccc1C(F)(F)F + ClCl -> CC(C)(CCl)c1c(Cl)cccc1C(F)(F)F + Cl: -120 | -117
CC(C)(C)c1c(Cl)cccc1C(F)(F)F + ClCl -> CC(C)(C)c1c(C(F)(F)F)ccc(Cl)c1Cl + Cl: -109 | -107
CC(C)(C)c1c(Cl)cccc1C(F)(F)F + ClCl -> CC(C)(C)c1c(Cl)ccc(Cl)c1C(F)(F)F + Cl: -92 | -90
CC(C)(C)c1c(Cl)cccc1C(F)(F)F + O[N+](=O)[O-] -> CC(C)(C)c1c(Cl)ccc([N+](=O)[O-])c1C(F)(F)F + O: -86 | -78
CC(C)(C)c1c(Cl)cccc1C(F)(F)F + O[N+](=O)[O-] -> CC(C)(C)c1c(C(F)(F)F)ccc([N+](=O)[O-])c1Cl + O: -90 | -85